# Bond dissociation enthalpy by substituent (computed, gas phase, 298.15 K, from a machine-learned potential, ±0.02 eV)

| substituent | molecule | product | bond dissociation enthalpy (eV) |
| --- | --- | --- | --- |
| benzyl | C#Cc1c[nH]c2cc(Cc3ccccc3)ccc12 | C#Cc1[c][nH]c2cc(Cc3ccccc3)ccc12 + [H] | 5.198 |
| dimethylamino | C#Cc1c[nH]c2cc(N(C)C)ccc12 | C#Cc1[c][nH]c2cc(N(C)C)ccc12 + [H] | 5.208 |
| hydroxymethyl | C#Cc1c[nH]c2cc(CO)ccc12 | C#Cc1[c][nH]c2cc(CO)ccc12 + [H] | 5.208 |
| methoxycarbonyl | C#Cc1c[nH]c2cc(C(=O)OC)ccc12 | C#Cc1[c][nH]c2cc(C(=O)OC)ccc12 + [H] | 5.210 |
| amino | C#Cc1c[nH]c2cc(N)ccc12 | C#Cc1[c][nH]c2cc(N)ccc12 + [H] | 5.211 |
| formyl | C#Cc1c[nH]c2cc(C=O)ccc12 | C#Cc1[c][nH]c2cc(C=O)ccc12 + [H] | 5.212 |
| ethynyl | C#Cc1ccc2c(C#C)c[nH]c2c1 | C#Cc1ccc2c(C#C)[c][nH]c2c1 + [H] | 5.214 |
| hydroxy | C#Cc1c[nH]c2cc(O)ccc12 | C#Cc1[c][nH]c2cc(O)ccc12 + [H] | 5.215 |
| methoxy | C#Cc1c[nH]c2cc(OC)ccc12 | C#Cc1[c][nH]c2cc(OC)ccc12 + [H] | 5.216 |
| bromo | C#Cc1c[nH]c2cc(Br)ccc12 | C#Cc1[c][nH]c2cc(Br)ccc12 + [H] | 5.218 |
| fluoro | C#Cc1c[nH]c2cc(F)ccc12 | C#Cc1[c][nH]c2cc(F)ccc12 + [H] | 5.219 |
| cyano | C#Cc1c[nH]c2cc(C#N)ccc12 | C#Cc1[c][nH]c2cc(C#N)ccc12 + [H] | 5.224 |